Boron nitride nanotubes (errors not measured), computed

(3,3): diameter 4.2 Å; strain energy per atom above (10,10) 0.267 eV. (4,4): diameter 5.5 Å; strain energy per atom above (10,10) 0.141 eV. (5,5): diameter 6.9 Å; strain energy per atom above (10,10) 0.081 eV. (6,6): diameter 8.3 Å; strain energy per atom above (10,10) 0.049 eV. (7,7): diameter 9.7 Å; strain energy per atom above (10,10) 0.029 eV. (8,8): diameter 11.1 Å; strain energy per atom above (10,10) 0.016 eV. (9,9): diameter 12.5 Å; strain energy per atom above (10,10) 0.006 eV. (10,10): diameter 13.8 Å; strain energy per atom above (10,10) 0.000 eV.